**Proton affinities of NC(=O)c1cc(O)no1, computed (gas phase, 298.15 K, from a machine-learned potential, ±0.5 kcal/mol)**

ion formed: atom, proton affinity (kcal/mol)
NC(=[OH+])c1cc(O)no1: O, 200.5
NC(=O)c1cc(O)[nH+]o1: N, 200.4
NC(=O)c1cc([OH2+])no1: O, 158.6